One bond to hydrogen stretched or pressed, computed positions (Å) and forces (eV/Å, ±0.009). Atoms in the order of the SMILES, hydrogens last

molecule                    bond    relaxed length (Å)  length (Å)  force on H, away from its neighbour (eV/Å)  energy above the relaxed shape (eV)
CC(=O)O[C@H]1C[C@H]1C(C)=O  C7–H17  1.08                1.40        -4.70                                       1.03

**CC(=O)O[C@H]1C[C@H]1C(C)=O**

atom x y z Fx Fy Fz
C1 -2.41 -0.58 -1.59 0.00 0.00 0.01
C2 -1.36 0.31 -1.00 0.02 0.03 -0.07
O3 -0.52 0.91 -1.61 -0.03 -0.03 0.04
O4 -1.47 0.34 0.35 0.02 -0.02 0.00
C5 -0.48 1.07 1.02 0.11 0.18 -0.07
C6 0.05 0.46 2.26 0.14 0.10 0.07
C7 0.94 0.55 1.05 2.79 2.99 0.03
C8 1.24 -0.69 0.27 0.37 0.11 -0.17
C9 2.38 -0.59 -0.71 0.00 0.00 0.01
O10 0.58 -1.70 0.40 -0.07 0.07 0.08
H11 -2.19 -1.61 -1.29 0.00 0.00 0.00
H12 -3.39 -0.32 -1.20 0.01 -0.01 0.00
H13 -2.39 -0.50 -2.67 0.00 0.00 0.00
H14 -0.60 2.14 0.94 -0.02 -0.01 0.01
H15 -0.32 -0.54 2.47 0.04 -0.03 0.00
H16 0.26 1.09 3.10 -0.03 -0.01 -0.01
H17 1.93 1.54 1.01 -3.30 -3.35 0.08
H18 3.30 -0.32 -0.18 -0.03 0.00 -0.01
H19 2.51 -1.53 -1.23 -0.01 -0.02 -0.01
H20 2.16 0.21 -1.42 0.00 0.00 0.01